**Calculated conformers (isolated molecules, atoms numbered as in the SMILES, hydrogens last, ±0.4 kJ/mol)**

O=C(O)CCCl:

conformer,shape,relative energy (kJ/mol)
1,O1-C2-O3-H7 0°; O1-C2-C4-C5 0°; C2-C4-C5-Cl6 179°,0.0
2,O1-C2-O3-H7 0°; O1-C2-C4-C5 -29°; C2-C4-C5-Cl6 -71°,1.2
3,O1-C2-O3-H7 -2°; O1-C2-C4-C5 133°; C2-C4-C5-Cl6 -61°,3.8
4,O1-C2-O3-H7 179°; O1-C2-C4-C5 -129°; C2-C4-C5-Cl6 -75°,19.3
5,O1-C2-O3-H7 180°; O1-C2-C4-C5 0°; C2-C4-C5-Cl6 -179°,20.4

O=C(O)CCN[N+](=O)[O-]:

conformer,shape,relative energy (kJ/mol)
1,O1-C2-O3-H10 1°; O1-C2-C4-C5 11°; C2-C4-C5-N6 -63°; C4-C5-N6-N7 -170°; C5-N6-N7-O8 25°; hydrogen bond N6-H···O1 2.21 Å,0.0
2,O1-C2-O3-H10 0°; O1-C2-C4-C5 -14°; C2-C4-C5-N6 -68°; C4-C5-N6-N7 -92°; C5-N6-N7-O8 -161°,3.2
3,O1-C2-O3-H10 0°; O1-C2-C4-C5 4°; C2-C4-C5-N6 -174°; C4-C5-N6-N7 -85°; C5-N6-N7-O8 23°,6.4
4,O1-C2-O3-H10 0°; O1-C2-C4-C5 4°; C2-C4-C5-N6 -175°; C4-C5-N6-N7 -62°; C5-N6-N7-O8 -25°,7.1
5,O1-C2-O3-H10 0°; O1-C2-C4-C5 -132°; C2-C4-C5-N6 -75°; C4-C5-N6-N7 180°; C5-N6-N7-O8 -157°,9.8

O=C(O)CCOC(F)(F)F:

conformer,shape,relative energy (kJ/mol)
1,O1-C2-O3-H11 0°; O1-C2-C4-C5 -1°; C2-C4-C5-O6 180°; C4-C5-O6-C7 180°; C5-O6-C7-F8 -60°,0.0
2,O1-C2-O3-H11 0°; O1-C2-C4-C5 -23°; C2-C4-C5-O6 -71°; C4-C5-O6-C7 175°; C5-O6-C7-F8 179°,0.3
3,O1-C2-O3-H11 0°; O1-C2-C4-C5 -2°; C2-C4-C5-O6 -176°; C4-C5-O6-C7 -102°; C5-O6-C7-F8 177°,2.7
4,O1-C2-O3-H11 -1°; O1-C2-C4-C5 137°; C2-C4-C5-O6 -62°; C4-C5-O6-C7 171°; C5-O6-C7-F8 57°,3.2
5,O1-C2-O3-H11 0°; O1-C2-C4-C5 -27°; C2-C4-C5-O6 -68°; C4-C5-O6-C7 -102°; C5-O6-C7-F8 176°,3.5

O=C(O)CCc1ccc(C(F)(F)F)cc1:

conformer,shape,relative energy (kJ/mol)
1,O1-C2-O3-H16 1°; O1-C2-C4-C5 24°; C2-C4-C5-C6 71°; C4-C5-C6-C7 -96°; C8-C9-C10-F11 -152°,0.0
2,O1-C2-O3-H16 0°; O1-C2-C4-C5 0°; C2-C4-C5-C6 180°; C4-C5-C6-C7 -89°; C8-C9-C10-F11 152°,2.2
3,O1-C2-O3-H16 0°; O1-C2-C4-C5 4°; C2-C4-C5-C6 179°; C4-C5-C6-C7 -80°; C8-C9-C10-F11 26°,2.4
4,O1-C2-O3-H16 0°; O1-C2-C4-C5 -130°; C2-C4-C5-C6 58°; C4-C5-C6-C7 -106°; C8-C9-C10-F11 144°,5.2
5,O1-C2-O3-H16 179°; O1-C2-C4-C5 -20°; C2-C4-C5-C6 -74°; C4-C5-C6-C7 -87°; C8-C9-C10-F11 -86°,20.8

O=C(O)CCc1ccco1:

conformer,shape,relative energy (kJ/mol)
1,O1-C2-O3-H11 1°; O1-C2-C4-C5 19°; C2-C4-C5-C6 72°; C4-C5-C6-C7 -98°,0.0
2,O1-C2-O3-H11 0°; O1-C2-C4-C5 -1°; C2-C4-C5-C6 -179°; C4-C5-C6-C7 -115°,0.1
3,O1-C2-O3-H11 1°; O1-C2-C4-C5 -130°; C2-C4-C5-C6 60°; C4-C5-C6-C7 -109°,3.7
4,O1-C2-O3-H11 -1°; O1-C2-C4-C5 97°; C2-C4-C5-C6 180°; C4-C5-C6-C7 114°,4.8

O=C(O)CCc1cccs1:

conformer,shape,relative energy (kJ/mol)
1,O1-C2-O3-H11 1°; O1-C2-C4-C5 22°; C2-C4-C5-C6 71°; C4-C5-C6-C7 -90°,0.0
2,O1-C2-O3-H11 0°; O1-C2-C4-C5 0°; C2-C4-C5-C6 179°; C4-C5-C6-C7 -105°,1.7
3,O1-C2-O3-H11 -1°; O1-C2-C4-C5 -18°; C2-C4-C5-C6 -77°; C4-C5-C6-C7 -105°,1.9
4,O1-C2-O3-H11 0°; O1-C2-C4-C5 -81°; C2-C4-C5-C6 179°; C4-C5-C6-C7 -104°,6.0
5,O1-C2-O3-H11 -178°; O1-C2-C4-C5 25°; C2-C4-C5-C6 71°; C4-C5-C6-C7 -88°,20.0